# Geometry (computed, isolated molecules, Å, at the energy minimum)

## Clc1cccc(/C=C/CBr)c1, C9H8BrCl

Rotational constants (GHz): 1.448, 0.216, 0.194

19
C9H8BrCl
C -0.438 0.015 0.070
H -2.224 0.698 -0.900
H -3.709 0.142 0.992
C 0.084 -0.550 1.239
C -2.649 -0.052 1.064
C 0.400 0.358 -1.083
C -1.812 0.259 -0.001
Br 3.730 1.968 -2.047
C -2.131 -0.614 2.222
Cl -0.102 -1.555 3.730
H 2.292 -0.302 -0.409
H -0.124 0.825 -1.911
C -0.763 -0.855 2.290
C 1.715 0.148 -1.207
H 1.140 -0.751 1.340
C 2.462 0.520 -2.430
H 3.081 -0.287 -2.808
H -2.764 -0.861 3.061
H 1.812 0.895 -3.213

## N=C(CB(O)O)OCBr, C3H7BBrNO3

Rotational constants (GHz): 1.936, 0.597, 0.502

16
C3H7BBrNO3
H 1.501 0.848 -0.068
H 0.478 -2.844 -0.602
H -0.069 3.762 0.313
Br 2.353 -1.505 -1.528
H 1.813 -2.638 0.612
O -0.709 3.063 0.466
H -1.103 0.417 1.678
H -2.112 0.826 0.298
B -0.145 1.833 0.330
N -1.137 -1.298 -1.049
O 0.523 -1.107 0.507
O 1.167 1.747 -0.001
C 1.172 -2.168 -0.120
C -1.094 0.585 0.598
C -0.645 -0.667 -0.073
H -1.993 -0.854 -1.362

## C[Si](C)(C)c1c(C#N)cnc2cccc(NO)c12, C13H15N3OSi

Rotational constants (GHz): 0.512, 0.391, 0.248

33
C13H15N3OSi
C -1.041 1.006 1.206
N 2.007 2.754 0.056
H -2.003 -0.079 -1.087
H 0.396 4.578 0.839
C -1.294 3.387 1.426
H -0.481 -2.825 1.358
H -0.836 -0.707 2.218
C 0.153 -2.925 0.481
H 1.857 -2.587 -2.092
N 3.962 -1.276 -1.352
C 2.205 0.412 -0.470
C 2.718 1.734 -0.341
H -1.896 4.228 1.741
N -1.398 -0.345 1.456
C -1.710 -1.107 -1.297
H -3.161 -0.936 1.176
H 1.185 -3.058 0.809
H 1.096 -1.269 -2.982
Si 0.036 -1.503 -0.725
H -0.137 -3.841 -0.039
H -1.801 -1.269 -2.371
O -2.739 -0.468 1.902
H 3.742 1.926 -0.636
C 0.202 1.180 0.533
H 0.239 -2.789 -2.762
H -2.426 -1.771 -0.807
C 0.901 0.102 -0.102
C 0.743 2.493 0.498
C 3.136 -0.550 -0.987
C 0.914 -2.080 -2.275
C -0.037 3.592 0.922
C -1.792 2.080 1.609
H -2.740 1.912 2.096